Computed proton affinities of FC(F)C=S (isolated molecules, 298.15 K, machine-learned potential, ±0.4 kcal/mol):

ion formed	atom	proton affinity (kcal/mol)
FC(F)C=[SH+]	S	177.9